Electron affinities of radicals (calculated, gas phase, 298.15 K, ±0.5 kcal/mol):

radical	anion	electron affinity (kcal/mol)
[CH2]S(=O)(=O)OC(C)CCl	[CH2-]S(=O)(=O)OC(C)CCl	60.8